Calculated reaction energies (isolated molecules, 298.15 K, ±0.6 kcal/mol)

| reaction | ΔH (kcal/mol) | ΔG (kcal/mol) |
| --- | --- | --- |
| CCCOC(=O)OCO + O → CCCO + O=C(O)OCO | 5.0 | 3.6 |
| CCOC(=O)OC + O → CCO + COC(=O)O | 4.6 | 3.4 |
| COC(=O)OCB(O)O + O → COC(=O)O + OCB(O)O | 3.8 | 2.5 |
| COC(=O)OCBr + O → CO + O=C(O)OCBr | 5.1 | 4.0 |
| COC(=O)OCC(C)=O + [H][H] → COC(=O)OCC(C)O | -16.8 | -7.8 |
| COC(=O)OCC(C)C + O → CC(C)CO + COC(=O)O | 4.7 | 3.2 |
| COC(=O)OCC(F)F + C → CC(F)F + COC(=O)OC | 0.7 | -1.0 |
| COC(=O)OCCCO + O → CO + O=C(O)OCCCO | 5.9 | 4.8 |